Proton affinities (calculated, gas phase, 298.15 K, ±2 kJ/mol)

CSc1ccc(C#N)o1:

{"ion_formed": "CSc1ccc(C#[NH+])o1", "atom": "N", "proton_affinity_kj_per_mol": 825.5}
{"ion_formed": "C[SH+]c1ccc(C#N)o1", "atom": "S", "proton_affinity_kj_per_mol": 780.1}

CSc1ccc(C(=O)O)o1:

{"ion_formed": "CSc1ccc(C(O)=[OH+])o1", "atom": "O", "proton_affinity_kj_per_mol": 864.5}
{"ion_formed": "C[SH+]c1ccc(C(=O)O)o1", "atom": "S", "proton_affinity_kj_per_mol": 799.3}

CSc1ccc(C(C)=O)o1:

{"ion_formed": "CSc1ccc(C(C)=[OH+])o1", "atom": "O", "proton_affinity_kj_per_mol": 909.4}
{"ion_formed": "C[SH+]c1ccc(C(C)=O)o1", "atom": "S", "proton_affinity_kj_per_mol": 800.7}

CSc1ccc(C(N)=O)o1:

{"ion_formed": "CSc1ccc(C(N)=[OH+])o1", "atom": "O", "proton_affinity_kj_per_mol": 905.5}
{"ion_formed": "C[SH+]c1ccc(C(N)=O)o1", "atom": "S", "proton_affinity_kj_per_mol": 801.8}